Acidities, computed (gas phase, 298.15 K, ±0.5 kcal/mol)

CCNC(=O)OCOC(C)=O

ion formed: atom | deprotonation enthalpy (kcal/mol)
CC[N-]C(=O)OCOC(C)=O: N | 353.4
[CH2-]C(=O)OCOC(=O)NCC: C | 363.0

CS(=O)(=O)COC(=O)c1cccc(C=O)c1

[CH2-]S(=O)(=O)COC(=O)c1cccc(C=O)c1: C | 355.0
CS(=O)(=O)[CH-]OC(=O)c1cccc(C=O)c1: C | 355.3

Oc1nc2ccc(Br)cc2[nH]1

[O-]c1nc2ccc(Br)cc2[nH]1: O | 327.0
Oc1nc2ccc(Br)cc2[n-]1: N | 332.1

CC(=O)OCOC(=O)CC=O

CC(=O)OCOC(=O)[CH-]C=O: C | 332.6
[CH2-]C(=O)OCOC(=O)CC=O: C | 357.2

C=Cc1ccc(P(=O)(O)O)o1

C=Cc1ccc(P(=O)([O-])O)o1: O | 324.9

CCc1cscc1C(C)=O

[CH2-]C(=O)c1cscc1CC: C | 361.3